**Reaction energies (calculated, gas phase, 298.15 K, ±0.02 eV)**

reaction: ΔH (eV); ΔG (eV)
- CSC(C)(C)CS + C = CS + CSC(C)(C)C: 0.175; 0.070
- CSC(C)(C)CS + OO = CS(=O)C(C)(C)CS + O: -2.263; -2.193
- CSC(C)(C)CS + C = CC + CSC(C)CS: 0.222; 0.160
- CSC(C)(C)CS + ClCl = CSC(C)(C)C(S)Cl + Cl: -1.159; -1.118